Distorted molecules, calculated positions (bohr), displacements from the relaxed shape (bohr), forces (hartree/bohr, ±0.00018) and work on the way back, half of force times distance (hartree). Atoms in the order of the SMILES, hydrogens last

**CC(=O)N[C@@H](N)C(=O)NCCN**

Positions:
C1 6.894 -2.958 4.378
C2 5.534 -0.810 3.094
O3 6.519 1.256 2.780
N4 3.172 -1.324 2.243
C5 1.622 0.694 1.241
N6 2.464 1.767 -1.125
C7 -1.067 -0.357 1.031
O8 -1.735 -2.176 2.298
N9 -2.551 0.910 -0.580
C10 -5.157 0.240 -1.033
C11 -5.715 0.289 -3.844
N12 -5.120 2.792 -5.004
H13 5.696 -4.600 4.674
H14 8.508 -3.497 3.222
H15 7.613 -2.288 6.183
H16 2.214 -2.852 2.859
H17 1.578 2.245 2.606
H18 4.149 2.620 -0.817
H19 2.761 0.370 -2.400
H20 -1.756 2.285 -1.635
H21 -6.408 1.565 -0.055
H22 -5.479 -1.628 -0.241
H23 -4.498 -1.078 -4.789
H24 -7.675 -0.295 -4.148
H25 -6.459 4.056 -4.328
H26 -5.102 2.771 -6.760

Displacements:
C1 0.000 0.000 0.000
C2 0.000 0.000 0.000
O3 0.000 0.000 0.000
N4 0.000 0.000 0.000
C5 0.000 0.000 0.000
N6 0.000 0.000 0.000
C7 0.000 0.000 0.000
O8 0.000 0.000 0.000
N9 0.000 0.000 0.000
C10 0.000 0.000 0.000
C11 0.000 0.000 0.000
N12 0.002 -0.001 -0.152
H13 0.000 0.000 0.000
H14 0.000 0.000 0.000
H15 0.000 0.000 0.000
H16 0.000 0.000 0.000
H17 0.000 0.000 0.000
H18 0.000 0.000 0.000
H19 0.000 0.000 0.000
H20 0.000 0.000 0.000
H21 0.000 0.000 0.000
H22 0.000 0.000 0.000
H23 0.000 0.000 0.000
H24 0.000 0.000 0.000
H25 0.000 0.000 0.000
H26 0.000 0.000 0.000

Forces:
C1 0.0005 0.0003 0.0001
C2 0.0004 -0.0008 0.0004
O3 0.0001 0.0005 0.0000
N4 -0.0006 0.0005 -0.0003
C5 0.0003 0.0002 -0.0003
N6 -0.0002 0.0000 0.0001
C7 0.0005 0.0000 0.0001
O8 -0.0004 -0.0001 -0.0001
N9 -0.0001 0.0004 0.0000
C10 0.0012 0.0065 -0.0029
C11 0.0052 0.0059 -0.0164
N12 -0.0188 0.0015 0.1201
H13 -0.0001 -0.0001 0.0000
H14 -0.0002 0.0000 0.0000
H15 -0.0002 -0.0001 -0.0002
H16 -0.0001 -0.0004 0.0002
H17 0.0000 -0.0001 0.0000
H18 0.0000 -0.0001 0.0001
H19 0.0001 0.0000 0.0000
H20 0.0003 0.0000 -0.0002
H21 0.0000 -0.0001 0.0006
H22 -0.0003 -0.0002 -0.0011
H23 -0.0007 -0.0021 0.0010
H24 0.0004 0.0004 0.0003
H25 0.0159 -0.0093 -0.0141
H26 -0.0032 -0.0029 -0.0875

Work:
C1 0.0000
C2 0.0000
O3 0.0000
N4 0.0000
C5 0.0000
N6 0.0000
C7 0.0000
O8 0.0000
N9 0.0000
C10 0.0000
C11 0.0000
N12 0.0091
H13 0.0000
H14 0.0000
H15 0.0000
H16 0.0000
H17 0.0000
H18 0.0000
H19 0.0000
H20 0.0000
H21 0.0000
H22 0.0000
H23 0.0000
H24 0.0000
H25 0.0000
H26 0.0000

Sum of the work: 0.0091 hartree. Energy above the relaxed shape: 0.0085 hartree

**N#Cc1ccc([C@@](N)(O)Cc2ccccc2)cc1**

Positions:
N1 -2.928 -12.576 -2.233
C2 -2.617 -10.794 -1.569
C3 -1.799 -8.159 -0.993
C4 0.811 -7.368 -0.388
C5 1.286 -4.927 0.285
C6 -0.588 -3.232 0.292
C7 -0.027 -0.649 1.179
N8 -2.072 0.330 2.762
O9 2.376 -0.374 2.236
C10 0.125 1.404 -1.325
C11 0.746 3.831 -0.874
C12 -0.906 5.877 -0.786
C13 -0.320 8.117 0.079
C14 2.090 9.012 0.108
C15 4.061 7.066 -0.170
C16 3.215 4.525 -0.966
C17 -3.032 -3.898 0.000
C18 -3.576 -6.220 -0.663
H19 2.090 -8.880 -0.683
H20 3.167 -4.255 0.597
H21 -1.727 2.391 3.107
H22 -2.138 -0.184 4.371
H23 2.711 1.020 2.590
H24 1.456 0.285 -2.622
H25 -1.518 0.987 -2.277
H26 -2.878 5.233 -0.857
H27 -1.595 9.324 0.088
H28 2.702 10.613 0.500
H29 6.030 7.530 -0.587
H30 4.853 3.031 -1.459
H31 -4.355 -2.544 0.319
H32 -5.744 -6.923 -1.116

Displacements:
N1 -0.013 0.118 -0.026
C2 -0.191 -0.154 0.058
C3 0.017 -0.062 -0.080
C4 0.121 0.058 0.052
C5 0.012 0.037 0.038
C6 0.039 -0.077 -0.182
C7 -0.030 -0.216 0.065
N8 -0.112 -0.276 0.067
O9 -0.039 0.101 -0.073
C10 -0.029 0.299 0.038
C11 -0.104 0.009 0.052
C12 0.111 0.228 -0.257
C13 0.047 -0.026 0.100
C14 -0.072 0.157 0.013
C15 0.026 0.006 0.148
C16 -0.166 -0.039 -0.136
C17 0.097 -0.057 0.003
C18 0.153 0.076 0.029
H19 -0.068 -0.047 -0.075
H20 -0.039 0.185 -0.034
H21 -0.119 -0.060 0.048
H22 -0.151 0.142 0.004
H23 -0.230 -0.232 0.065
H24 -0.107 0.093 -0.064
H25 0.154 0.016 0.027
H26 0.107 0.128 -0.226
H27 0.240 -0.210 -0.187
H28 0.038 -0.181 0.014
H29 0.027 -0.074 -0.327
H30 0.008 -0.150 -0.272
H31 0.243 -0.107 0.129
H32 -0.076 -0.094 -0.059

Forces:
N1 -0.0864 -0.4541 -0.1614
C2 0.1090 0.4892 0.1611
C3 0.0276 0.0193 0.0264
C4 -0.0642 -0.0519 -0.0268
C5 0.0406 -0.0239 -0.0173
C6 0.0083 0.0405 0.0351
C7 -0.0011 0.0871 -0.0166
N8 0.0189 0.1193 -0.1277
O9 -0.0679 -0.3542 -0.0694
C10 0.0020 -0.1670 -0.0139
C11 0.0313 0.0909 -0.0085
C12 -0.0557 -0.1001 0.0171
C13 0.0976 -0.0149 -0.0153
C14 0.0392 -0.1974 -0.0168
C15 -0.0487 -0.0096 -0.0461
C16 0.1015 0.0200 0.0267
C17 0.0153 0.0232 -0.0029
C18 -0.0931 -0.1154 -0.0435
H19 0.0230 -0.0029 0.0058
H20 0.0079 -0.0029 0.0044
H21 -0.0102 -0.0562 -0.0204
H22 0.0000 -0.0663 0.1380
H23 0.0710 0.3290 0.0788
H24 -0.0046 0.0217 0.0218
H25 -0.0500 0.0052 -0.0173
H26 0.0023 0.0131 -0.0042
H27 -0.1223 0.1114 0.0114
H28 0.0412 0.1515 0.0349
H29 -0.0063 0.0015 0.0117
H30 -0.0423 0.0348 0.0133
H31 -0.0399 0.0332 0.0049
H32 0.0560 0.0259 0.0163

Work:
N1 0.0241
C2 0.0434
C3 0.0014
C4 0.0061
C5 0.0005
C6 0.0046
C7 0.0099
N8 0.0218
O9 0.0140
C10 0.0253
C11 0.0014
C12 0.0167
C13 -0.0017
C14 0.0170
C15 0.0041
C16 0.0106
C17 -0.0001
C18 0.0121
H19 0.0009
H20 0.0005
H21 -0.0018
H22 0.0044
H23 0.0438
H24 -0.0006
H25 0.0040
H26 -0.0014
H27 0.0274
H28 0.0127
H29 0.0021
H30 0.0046
H31 0.0063
H32 0.0038

Sum of the work: 0.3182 hartree. Energy above the relaxed shape: 0.3024 hartree

**C#CC/C=C\C=N\C(N)=O**

Positions:
C1 -4.660 6.261 -2.904
C2 -3.216 5.385 -1.251
C3 -1.361 4.224 0.372
C4 1.060 3.253 -1.130
C5 2.039 0.899 -1.020
C6 0.983 -1.568 0.181
N7 1.884 -3.354 0.058
C8 1.026 -5.200 1.478
N9 1.963 -7.272 1.638
O10 -0.874 -5.160 3.279
H11 -5.898 6.856 -4.129
H12 -0.933 5.437 1.864
H13 -2.556 2.509 1.181
H14 1.892 4.921 -1.947
H15 3.841 0.470 -2.092
H16 -0.561 -1.131 1.412
H17 3.992 -7.525 0.370
H18 1.765 -9.078 2.331

Displacements:
C1 0.009 0.114 0.003
C2 0.003 0.171 0.169
C3 0.045 0.145 0.040
C4 0.114 0.002 -0.099
C5 0.042 -0.046 -0.036
C6 -0.026 -0.363 -0.218
N7 -0.277 -0.022 -0.263
C8 0.077 0.077 -0.304
N9 -0.217 0.215 0.162
O10 0.027 -0.161 0.172
H11 0.064 -0.109 0.075
H12 -0.041 -0.055 0.115
H13 -0.257 -0.015 -0.155
H14 0.044 0.217 0.206
H15 0.131 -0.127 -0.050
H16 0.156 -0.100 -0.096
H17 0.289 0.030 0.014
H18 0.208 -0.050 -0.048

Forces:
C1 0.1052 -0.0584 0.1142
C2 -0.0468 0.0385 -0.0729
C3 -0.0228 -0.0829 -0.0194
C4 -0.0344 0.0038 0.0423
C5 0.0171 -0.0200 -0.0270
C6 -0.2162 0.5339 0.0243
N7 0.2606 -0.4246 -0.0736
C8 -0.1878 0.0292 0.1610
N9 0.2187 -0.1869 -0.0924
O10 0.0490 0.0394 -0.0774
H11 -0.0595 0.0303 -0.0583
H12 0.0148 0.0177 0.0258
H13 0.0323 0.0306 -0.0081
H14 0.0136 -0.0077 -0.0107
H15 -0.0212 0.0097 0.0123
H16 -0.0212 -0.0028 0.0101
H17 -0.0767 0.0141 0.0413
H18 -0.0247 0.0361 0.0087

Work:
C1 0.0027
C2 0.0029
C3 0.0069
C4 0.0041
C5 -0.0013
C6 0.0967
N7 0.0217
C8 0.0306
N9 0.0513
O10 0.0092
H11 0.0057
H12 -0.0007
H13 0.0038
H14 0.0016
H15 0.0023
H16 0.0020
H17 0.0106
H18 0.0037

Sum of the work: 0.2538 hartree. Energy above the relaxed shape: 0.2487 hartree

**O=[N+]([O-])c1ccc([SiH2]Cc2ccc(Cl)cc2)cc1**

Positions:
O1 -1.686 -8.023 -4.262
N2 -0.723 -6.324 -5.569
O3 0.320 -6.538 -7.620
C4 -0.909 -3.795 -4.557
C5 0.309 -1.769 -5.910
C6 0.254 0.778 -4.990
C7 -0.971 1.082 -2.735
Si8 -0.857 4.395 -1.349
C9 1.547 4.785 1.158
C10 1.319 2.632 2.952
C11 2.748 0.569 2.867
C12 2.441 -1.419 4.437
C13 0.570 -1.437 6.390
Cl14 0.134 -3.804 8.364
C15 -0.710 0.790 6.563
C16 -0.468 2.813 4.837
C17 -2.122 -0.904 -1.344
C18 -2.021 -3.257 -2.212
H19 1.030 -2.331 -7.785
H20 0.917 2.124 -6.160
H21 -3.560 4.905 -0.140
H22 -0.735 6.273 -3.401
H23 3.478 4.694 0.047
H24 1.369 6.560 2.227
H25 4.104 0.384 1.334
H26 3.607 -3.299 4.318
H27 -2.158 1.082 8.115
H28 -1.595 4.530 5.046
H29 -2.942 -0.402 0.579
H30 -2.616 -4.815 -1.142

Displacements:
O1 0.001 -0.043 -0.037
N2 0.000 -0.003 -0.059
O3 0.003 0.125 -0.078
C4 -0.091 -0.075 -0.022
C5 0.060 0.035 0.052
C6 0.104 0.131 0.031
C7 0.016 -0.099 -0.042
Si8 0.122 -0.059 0.020
C9 -0.032 0.043 0.072
C10 0.003 -0.028 -0.044
C11 -0.004 0.111 0.068
C12 0.032 0.129 -0.024
C13 -0.026 -0.084 0.045
Cl14 -0.008 0.040 -0.051
C15 0.147 -0.029 -0.031
C16 0.020 0.007 -0.080
C17 -0.080 -0.084 -0.026
C18 -0.052 0.024 0.010
H19 -0.087 -0.090 -0.032
H20 -0.053 -0.036 -0.033
H21 -0.123 -0.041 0.001
H22 -0.168 0.003 0.050
H23 0.059 0.044 -0.114
H24 -0.063 -0.035 0.247
H25 -0.047 0.087 0.017
H26 0.080 -0.053 0.022
H27 0.095 0.136 0.037
H28 0.035 0.037 -0.059
H29 -0.016 0.064 0.085
H30 0.154 0.024 0.037

Forces:
O1 0.0134 0.0099 -0.0200
N2 -0.0129 -0.0051 0.0134
O3 -0.0039 -0.0138 0.0056
C4 0.0290 0.0639 -0.0071
C5 -0.0192 -0.0237 -0.0063
C6 -0.0278 -0.1065 0.0117
C7 -0.0034 0.0402 0.0313
Si8 -0.0545 0.0032 0.0060
C9 0.0429 -0.0005 -0.0239
C10 -0.0310 0.0552 0.0070
C11 0.0442 -0.0389 -0.0357
C12 0.0055 -0.0855 0.0403
C13 0.0378 0.0396 -0.0530
Cl14 -0.0038 -0.0297 0.0222
C15 -0.0560 0.0383 0.0284
C16 -0.0023 -0.0133 0.0204
C17 0.0040 0.0623 0.0308
C18 0.0080 -0.0495 -0.0267
H19 0.0007 0.0104 0.0141
H20 0.0247 0.0496 -0.0287
H21 0.0264 -0.0064 -0.0089
H22 0.0071 -0.0006 -0.0024
H23 -0.0324 0.0057 0.0266
H24 0.0030 -0.0028 -0.0112
H25 0.0021 0.0003 0.0040
H26 -0.0196 0.0428 -0.0040
H27 0.0196 -0.0079 -0.0195
H28 0.0022 -0.0085 0.0013
H29 0.0101 -0.0117 -0.0292
H30 -0.0140 -0.0173 0.0132

Work:
O1 -0.0002
N2 0.0004
O3 0.0011
C4 0.0036
C5 0.0012
C6 0.0082
C7 0.0027
Si8 0.0034
C9 0.0016
C10 0.0010
C11 0.0035
C12 0.0059
C13 0.0033
Cl14 0.0011
C15 0.0051
C16 0.0009
C17 0.0032
C18 0.0009
H19 0.0007
H20 0.0011
H21 0.0015
H22 0.0007
H23 0.0023
H24 0.0014
H25 0.0000
H26 0.0020
H27 0.0000
H28 0.0002
H29 0.0017
H30 0.0010

Sum of the work: 0.0594 hartree. Energy above the relaxed shape: 0.0599 hartree